## Geometry (computed, gas phase, Å, at the energy minimum)

### C#CO[C@@](CC)(c1ccc(/C=C(/C#N)C=C)cn1)[Si](C)(C)CC, C19H24N2OSi

Rotational constants (GHz): 0.483, 0.117, 0.107

47
C19H24N2OSi
Si -1.8167 0.7667 -0.9066
C -1.0599 -1.9636 -1.5310
C -3.5332 0.2466 -1.4450
H -0.5164 -3.9839 -2.0577
H -1.8887 -0.0932 1.4241
H -3.5217 0.0339 -2.5155
C 0.7119 -0.4184 -0.6229
N 0.6633 -1.0861 0.5362
H -2.5448 1.5460 1.3105
H -0.8001 1.2857 1.2970
C -0.0568 -2.9975 -2.0254
H -1.9863 3.1930 -1.3180
C -4.5979 1.3042 -1.1311
N 6.0307 0.1422 4.8002
C 3.8178 0.0499 3.4449
H 1.6144 0.1924 6.0917
H 1.6701 0.2679 3.6652
H 3.7133 1.1101 -0.3352
H 0.8089 -3.0499 -1.3671
C 2.5500 0.0955 5.5626
H -0.3063 2.6666 -1.3768
H 3.4505 -0.0326 6.1480
C 1.8022 0.3803 -0.9760
H 1.6158 -1.5405 2.2929
H -4.3938 2.2376 -1.6558
C 1.6784 -0.9518 1.3863
C -0.5079 -0.5417 -1.4963
C 2.5847 0.1351 4.2260
H -5.5899 0.9693 -1.4321
C 3.9061 -0.0262 2.0963
C -1.6915 -0.2263 -4.7116
H -3.7851 -0.6930 -0.9455
H -2.3724 -0.2469 -5.5238
H -4.6388 1.5286 -0.0649
H 0.2886 -2.7548 -3.0293
C -1.3242 2.3979 -1.6642
H 4.8975 0.0225 1.6619
C -1.7542 0.8820 0.9559
C 5.0520 0.1045 4.1821
H -1.3733 2.3632 -2.7527
C 2.8530 0.5033 -0.0841
H -1.3877 -2.2059 -0.5195
H -1.9448 -1.9691 -2.1694
C -0.9088 -0.2075 -3.7961
C 2.7969 -0.1474 1.1504
O -0.0266 -0.1676 -2.8461
H 1.8220 0.8788 -1.9322

### CC(C)(C)/C=C/O, C6H12O

Rotational constants (GHz): 4.360, 1.463, 1.435

19
C6H12O
H 1.2814 -1.8649 -0.0700
C -0.6044 0.6091 -1.5658
H 1.3561 -1.2718 -1.7363
C -0.7794 -0.2517 0.7411
H -1.4487 -0.0160 -1.8599
O -1.5180 0.0504 3.0055
H -0.9903 1.5864 -1.2766
H 1.9237 0.4376 0.7836
H -0.1087 -2.0582 -1.1418
C 0.1688 -0.0315 -0.4095
C 1.3384 0.8697 -0.0285
H -2.2295 -0.5204 2.7049
H -1.6373 -0.8870 0.5285
H 0.0423 0.7352 -2.4356
C -0.6556 0.2548 1.9665
H 0.1607 0.8935 2.2666
H 0.9937 1.8570 0.2800
H 1.9986 0.9978 -0.8867
C 0.7084 -1.3901 -0.8662

### CC(C)(C)/C=C\O, C6H12O

Rotational constants (GHz): 4.076, 1.828, 1.739

19
C6H12O
C -0.7192 0.7926 1.1437
H -0.3105 1.2008 -1.5504
H -2.7426 -1.0043 -1.8611
H 0.5450 -2.0494 0.0667
C 0.5975 1.0800 -0.9632
C -1.1561 -1.5132 -0.9294
H 2.4411 -0.3948 0.4216
H -1.6606 0.9018 0.6093
H -0.8928 0.1695 2.0216
H 1.9876 1.0163 1.3828
H 0.9276 2.0650 -0.6282
H -0.3967 1.7787 1.4832
H 1.5106 -0.6008 1.9105
C -0.0765 -1.2076 -0.2109
H 1.3708 0.6619 -1.6081
H -1.3783 -2.5355 -1.2063
O -2.0510 -0.5694 -1.3629
C 1.6513 0.0381 1.0373
C 0.3528 0.1703 0.2442

### C=C(C=O)CO/C=C/[S@@](C)=O, C7H10O3S

Rotational constants (GHz): 2.318, 0.352, 0.316

21
C7H10O3S
C 3.3508 -1.4344 -0.5104
C -0.7805 1.0706 -0.2407
H 0.7685 -0.7828 -1.2844
O 0.5644 1.0209 -0.2960
O -3.4831 1.8842 -0.0090
H 2.8046 1.9415 -0.3371
H -1.3666 -0.9975 -0.3934
H 0.8229 -0.8785 0.4739
C 1.1273 -0.2739 -0.3853
C -1.6331 0.0427 -0.2784
H -4.8091 -0.2696 1.4606
C -3.7431 -0.3948 1.2869
H -3.1634 0.0821 2.0741
H 4.3817 0.9669 -0.4340
C 2.6159 -0.1609 -0.4269
H -1.1533 2.0820 -0.1554
H 4.4500 -1.3455 -0.5429
H -3.4978 -1.4522 1.2019
S -3.3617 0.4297 -0.2642
C 3.3006 0.9855 -0.3969
O 2.8048 -2.5159 -0.5424

### C=C(C=O)CO/C=C\[S@@](C)=O, C7H10O3S

Rotational constants (GHz): 2.646, 0.398, 0.376

21
C7H10O3S
H -1.8545 2.3063 -0.5075
O -0.2520 3.0160 2.5803
C 1.3153 -1.5507 -0.9136
C -0.1005 -1.1958 -1.2602
C -0.9521 0.6875 1.6280
H -2.5802 2.8904 1.0311
O 1.1586 -3.5452 -2.1732
C 2.1190 -0.8008 -0.1541
H -1.4842 3.9506 0.0963
C -1.7123 2.9248 0.3768
H -1.3029 0.5401 2.6388
H -0.1806 -0.9572 -2.3186
H 2.8678 -3.0629 -1.2125
H 3.1306 -1.1275 0.0472
C -0.9328 -0.2932 0.7269
H -1.2536 -1.3053 0.9503
H 1.7942 0.1377 0.2714
C 1.8248 -2.8148 -1.4727
O -0.5566 -0.0509 -0.5538
S -0.2919 2.2992 1.2855
H -0.7562 -2.0482 -1.0664

### CO[C@@]1(SCCOc2csnn2)C[C@@H]2CC[C@H](O)[C@@H]2C1, C13H20N2O3S2

Rotational constants (GHz): 0.374, 0.237, 0.183

40
C13H20N2O3S2
H -2.9711 -1.5826 -4.2957
C -0.3008 -0.2952 2.9055
H 2.7282 -0.3027 1.8979
O -2.5540 0.7647 -2.8617
C 1.0778 0.5923 -0.4086
H -0.7317 -1.8909 1.5346
H -0.3582 1.8581 0.6225
S 0.5037 0.4027 -2.1323
H 1.5801 -2.8125 1.7280
H 0.9875 -1.5284 -0.2406
O -1.5968 0.2737 2.8297
S -2.9789 -2.9297 -2.2359
H 1.7910 -1.9933 3.2705
H 3.8703 0.8714 -0.3530
H 2.6431 -0.9573 -0.4056
C 0.6514 0.4343 1.9541
H -0.3814 2.2000 -3.3788
H -0.8615 0.1765 0.4143
H -0.0364 2.6920 -1.7206
C 1.3091 -1.9212 2.2936
H -0.6242 -2.4453 3.2087
C -0.4805 1.9069 -2.3344
C 1.6800 -0.7354 0.0513
C -0.1984 -1.7559 2.4793
H 1.0892 1.3115 2.4246
H 0.0830 -0.2031 3.9289
H 3.1101 1.2173 -1.9285
N -2.5911 -0.7957 -1.0839
C -1.9492 1.7390 -1.9965
O 1.9611 1.6905 -0.2671
C -0.0138 0.8255 0.6261
H 3.6715 2.5478 -0.8923
C -2.6601 -0.4919 -2.4066
H -2.4817 2.6668 -2.2011
H -2.2037 -0.2955 3.3057
N -2.7313 -2.0572 -0.8333
C 1.7362 -0.6232 1.5828
H -2.1027 1.4591 -0.9592
C -2.8863 -1.5728 -3.2243
C 3.2205 1.5595 -0.8980